## Calculated enthalpies of homolysis of CSCOC(=O)C(N)O (isolated molecules, 298.15 K, some bonds left out, ±2 kJ/mol)

bond	radicals formed	enthalpy of homolysis (kJ/mol)
C-S	C[S] + [CH2]OC(=O)C(N)O	306
C-S	methyl radical ([CH3]) + NC(O)C(=O)OC[S]	312
C-N	CSCOC(=O)[CH]O + amino radical ([NH2])	319
C-H	CSCOC(=O)[C](N)O + hydrogen atom ([H])	331
C-O	CSCOC(=O)[CH]N + hydroxyl radical ([OH])	339
C-C	CSCO[C]=O + N[CH]O	371
C-H	CS[CH]OC(=O)C(N)O + hydrogen atom ([H])	399
C-H	[CH2]SCOC(=O)C(N)O + hydrogen atom ([H])	400
C-O	CSC[O] + NC(O)[C]=O	415
N-H	CSCOC(=O)C([NH])O + hydrogen atom ([H])	430
O-H	CSCOC(=O)C(N)[O] + hydrogen atom ([H])	462